**Deprotonation enthalpies of C#CC(C#N)CCN, computed (isolated molecules, 298.15 K, machine-learned potential, ±1.9 kJ/mol)**

ion formed,atom,deprotonation enthalpy (kJ/mol)
C#C[C-](C#N)CCN,C,1459.2
[C-]#CC(C#N)CCN,C,1526.3